Bond strengths, computed (gas phase, 298.15 K, machine-learned potential, ±2 kJ/mol)

C#Cc1ncccc1O:

bond: radicals formed | bond dissociation enthalpy (kJ/mol)
O-H: C#Cc1ncccc1[O] + hydrogen atom ([H]) | 380.6
C-H: C#Cc1n[c]ccc1O + hydrogen atom ([H]) | 453.9
C-H: C#Cc1nc[c]cc1O + hydrogen atom ([H]) | 473.6
C-H: C#Cc1ncc[c]c1O + hydrogen atom ([H]) | 479.3
C-O: C#Cc1[c]cccn1 + hydroxyl radical ([OH]) | 480.6
C-H: [C]#Cc1ncccc1O + hydrogen atom ([H]) | 541.4
C-C: [C]#C + Oc1[c]nccc1 | 563.4

CSCC(F)CC(C)=O:

C-S: methyl radical ([CH3]) + CC(=O)CC(F)C[S] | 309.6
C-S: C[S] + [CH2]C(F)CC(C)=O | 311.7
C-C: [CH2]SC + CC(=O)C[CH]F | 355.2
C-C: [CH2]C(F)CSC + acetyl radical (C[C]=O) | 357.1
C-C: CSC[CH]F + [CH2]C(C)=O | 357.4
C-C: CSCC(F)C[C]=O + methyl radical ([CH3]) | 359.3
C-H: [CH2]SCC(F)CC(C)=O + hydrogen atom ([H]) | 393.9
C-H: CSCC(F)[CH]C(C)=O + hydrogen atom ([H]) | 394.3
C-H: CS[CH]C(F)CC(C)=O + hydrogen atom ([H]) | 394.5
C-H: [CH2]C(=O)CC(F)CSC + hydrogen atom ([H]) | 403.9
C-H: CSC[C](F)CC(C)=O + hydrogen atom ([H]) | 409.4
C-F: CSC[CH]CC(C)=O + fluorine atom ([F]) | 470.0

CN(C)C1CCC(S)C1:

C-S: CN(C)C1C[CH]CC1 + sulfanyl radical ([SH]) | 300.0
C-N: C[N]C + SC1C[CH]CC1 | 321.3
C-N: methyl radical ([CH3]) + C[N]C1CCC(S)C1 | 329.4
S-H: CN(C)C1CCC([S])C1 + hydrogen atom ([H]) | 366.1
C-H: CN(C)[C]1CCC(S)C1 + hydrogen atom ([H]) | 376.2
C-H: CN(C)C1CC[C](S)C1 + hydrogen atom ([H]) | 379.6
C-H: [CH2]N(C)C1CCC(S)C1 + hydrogen atom ([H]) | 390.1
C-H: CN(C)C1C[CH]C(S)C1 + hydrogen atom ([H]) | 399.5
C-H: CN(C)C1[CH]C(S)CC1 + hydrogen atom ([H]) | 408.1
C-H: CN(C)C1[CH]CC(S)C1 + hydrogen atom ([H]) | 409.2

COc1cnco1:

C-O: methyl radical ([CH3]) + [O]c1cnco1 | 201.5
C-H: [CH2]Oc1cnco1 + hydrogen atom ([H]) | 416.2
C-O: methoxy radical (C[O]) + [c]1cnco1 | 458.1
C-H: COc1cn[c]o1 + hydrogen atom ([H]) | 497.9
C-H: COc1[c]nco1 + hydrogen atom ([H]) | 502.0

C=CC(CC#N)OC=N:

C-C: C=C[CH]OC=N + [CH2]C#N | 282.2
C-O: C=C[CH]CC#N + N=C[O] | 287.1
C-H: C=C[C](CC#N)OC=N + hydrogen atom ([H]) | 360.4
C-H: C=CC([CH]C#N)OC=N + hydrogen atom ([H]) | 396.5
N-H: C=CC(CC#N)OC=[N] + hydrogen atom ([H]) | 418.1
C-O: C=CC([O])CC#N + [CH]=N | 418.7
C-C: vinyl radical ([CH]=C) + N#CC[CH]OC=N | 419.7
C-H: C=CC(CC#N)O[C]=N + hydrogen atom ([H]) | 426.3
C-H: C=[C]C(CC#N)OC=N + hydrogen atom ([H]) | 461.7
C-H: [CH]=CC(CC#N)OC=N + hydrogen atom ([H]) | 466.3
C-C: [CH2]C(C=C)OC=N + [C]#N | 509.4

C=CCSCN:

C-S: allyl radical ([CH2]C=C) + NC[S] | 252.7
C-S: C=CC[S] + [CH2]N | 291.0
C-N: [CH2]SCC=C + amino radical ([NH2]) | 336.0
C-H: C=C[CH]SCN + hydrogen atom ([H]) | 343.6
C-H: C=CCS[CH]N + hydrogen atom ([H]) | 376.4
C-C: vinyl radical ([CH]=C) + [CH2]SCN | 392.8
N-H: C=CCSC[NH] + hydrogen atom ([H]) | 420.6
C-H: C=[C]CSCN + hydrogen atom ([H]) | 457.7
C-H: [CH]=CCSCN + hydrogen atom ([H]) | 464.8

Fc1nc(Br)no1:

C-Br: Fc1n[c]no1 + bromine atom ([Br]) | 350.5
C-F: fluorine atom ([F]) + Brc1n[c]on1 | 546.9